**Calculated geometry of C=C[C@H]1C[C@@H]1c1ccc(OC)cc1, C12H14O (gas phase, Å, at the energy minimum)**

27
C=C[C@H]1C[C@@H]1c1ccc(OC)cc1 C12H14O
H 0.20 1.51 -2.87
C -1.30 0.44 0.51
C -0.21 1.21 -1.92
C 0.61 0.76 -0.90
C 0.59 -1.21 2.34
C -1.59 1.27 -1.73
H -3.20 0.93 -0.34
H 1.38 -2.03 0.44
C -3.71 1.84 -2.61
H 0.90 -1.16 3.37
H 1.60 0.68 1.87
H -4.16 0.86 -2.41
H -0.36 -1.69 2.16
C 3.07 -1.59 1.73
H 3.69 -3.00 0.29
C 1.67 -1.44 1.30
H 3.37 -0.99 2.59
C -2.14 0.89 -0.51
H -1.73 0.14 1.45
H -4.10 2.23 -3.54
C 0.99 -0.10 1.42
C 0.08 0.36 0.34
H -3.95 2.52 -1.79
O -2.31 1.73 -2.79
C 3.96 -2.39 1.15
H 4.98 -2.45 1.51
H 1.68 0.70 -1.06

Rotational constants (GHz): 2.484, 0.335, 0.307